Enthalpies of isomers of C14H19N, computed (gas phase, 298.15 K, ±3 kJ/mol):

isomer: ΔH relative to the lowest isomer listed (kJ/mol)
- C=C(C)[C@H]1CC[C@H](c2ccncc2)CC1: 0
- c1cc([C@H]2CC[C@H](C3CC3)CC2)ccn1: 33
- Nc1ccc([C@@H]2CC[C@H](C3CC3)C2)cc1: 34
- c1cc([C@@H]2CC[C@@H](C3CCC3)C2)ccn1: 50